Isomers (calculated, gas phase, 298.15 K)

C7H7F4N5O (±0.7 kcal/mol)

isomer: ΔH relative to the lowest isomer listed (kcal/mol)
- F[C@H]1OCC[C@@H]1/N=C/c1nnnn1C(F)(F)F: 0.0
- C[C@H]1OC[C@]1(F)/N=N/c1[nH]nnc1C(F)(F)F: 28.2

C6H9ClN2 (±0.4 kcal/mol)

- N#C[C@H]1CC[C@H](Cl)NC1: 0.0
- N#C[C@H]1CCC[C@H](Cl)N1: 1.5
- CC(C)n1ccnc1Cl: 2.8
- CC(C)c1cc(Cl)[nH]n1: 10.8
- C/N=C(/CC#N)CCCl: 18.5
- CN(C)c1ccc(Cl)[nH]1: 19.0
- CN(/C=C/Cl)CCC#N: 29.1
- C#CN1CCN(Cl)CC1: 77.7

C12H20BrN3O2 (±0.8 kcal/mol)

- NN[C@]1(NC(=O)C2CCCCC2)C[C@H](C=O)[C@H]1Br: 0.0
- CC(=O)N/C(Br)=C\C(=N/O)[C@H]1CCCN(C)[C@H]1C: 17.5

C10H16O (±0.2 kcal/mol)

- CC(=O)[C@H]1C[C@@H]2CCC[C@H]1C2: 0.0
- CC(=O)[C@H]1C[C@H]2CCC[C@@H]1C2: 1.0

C5H7ClO3 (±0.19 kcal/mol)

- CC(=O)OCO/C=C\Cl: 0.0
- CC(=O)OCO/C=C/Cl: 1.1

C5H6F3NO2 (±0.2 kcal/mol)

- O/N=C(\CC(F)(F)F)[C@H]1CO1: 0.0
- O/N=C(/CC(F)(F)F)[C@H]1CO1: 1.1